**Calculated electron affinities of radicals (isolated molecules, 298.15 K, machine-learned potential, ±0.7 kcal/mol)**

radical,anion,electron affinity (kcal/mol)
CS(=O)(=O)COB(O)CC(=O)Nc1c[nH]c([NH])c1,CS(=O)(=O)COB(O)CC(=O)Nc1c[nH]c([NH-])c1,35.3
CS(=O)(=O)[CH]OB(O)CC(=O)Nc1c[nH]c(N)c1,CS(=O)(=O)[CH-]OB(O)CC(=O)Nc1c[nH]c(N)c1,48.2
CS(=O)(=O)[CH]Nc1cncc(S(C)(=O)=O)c1,CS(=O)(=O)[CH-]Nc1cncc(S(C)(=O)=O)c1,54.6
[CH2]S(=O)(=O)c1cncc(NCS(C)(=O)=O)c1,[CH2-]S(=O)(=O)c1cncc(NCS(C)(=O)=O)c1,62.1
CS(=O)(=O)COB(O)[CH]C(=O)Nc1c[nH]c(N)c1,CS(=O)(=O)COB(O)[CH-]C(=O)Nc1c[nH]c(N)c1,65.0
[CH2]S(=O)(=O)COB(O)CC(=O)Nc1c[nH]c(N)c1,[CH2-]S(=O)(=O)COB(O)CC(=O)Nc1c[nH]c(N)c1,65.1
[CH2]S(=O)(=O)CNc1cncc(S(C)(=O)=O)c1,[CH2-]S(=O)(=O)CNc1cncc(S(C)(=O)=O)c1,69.2
CS(=O)(=O)C[N]c1cncc(S(C)(=O)=O)c1,CS(=O)(=O)C[N-]c1cncc(S(C)(=O)=O)c1,71.0
CS(=O)(=O)COB([O])CC(=O)Nc1c[nH]c(N)c1,CS(=O)(=O)COB([O-])CC(=O)Nc1c[nH]c(N)c1,91.9